One bond to hydrogen stretched or pressed: calculated positions (Å) and forces (meV/Å, ±9); atoms in the order of the SMILES, hydrogens last

molecule,bond,relaxed length (Å),length (Å),"force on H, away from its neighbour (meV/Å)",energy above the relaxed shape (meV)
C=CCO/C=C\C(=C)C,C6–H16,1.082,1.190,-2773,167

**C=CCO/C=C\C(=C)C**

21
positions, forces
C 1.167 2.354 0.926 4 -3 36
C 1.101 2.706 -0.355 -2 4 -40
C 0.436 1.898 -1.426 -12 -14 15
O -0.120 0.685 -0.953 -30 -1 5
C 0.783 -0.317 -0.780 139 -49 -19
C 0.516 -1.479 -0.169 1925 -1670 63
C -0.724 -1.923 0.462 91 -127 21
C -0.774 -3.149 1.009 -29 18 13
C -1.920 -1.016 0.497 -2 29 -26
H 1.661 2.987 1.648 -1 0 0
H 0.734 1.429 1.278 -3 -2 1
H 1.543 3.637 -0.689 7 6 1
H 1.143 1.691 -2.236 12 2 -10
H -0.395 2.458 -1.856 -5 5 -1
H 1.768 -0.126 -1.192 -7 1 4
H 1.424 -2.248 -0.145 -2107 1802 -65
H 0.084 -3.808 0.988 9 1 -6
H -1.673 -3.512 1.487 3 5 -8
H -2.235 -0.746 -0.510 4 -2 13
H -1.689 -0.084 1.010 0 4 0
H -2.747 -1.505 1.008 6 -7 2